Calculated conformers (gas phase, atoms numbered as in the SMILES, hydrogens last, ±0.4 kJ/mol):

CP(C)[C@H]1CC[C@H](O)[C@H](Oc2nnns2)[C@@H]2CO[C@@H]21

{"conformer": "1", "shape": "C1-P2-C4-C5 171°; C6-C7-O8-H32 -84°; C7-C9-O10-C11 75°; C9-O10-C11-N12 -13°; hydrogen bond O8-H···N12 1.94 Å", "delta_e_kj_per_mol": 0.0}
{"conformer": "2", "shape": "C1-P2-C4-C5 -170°; C6-C7-O8-H32 -83°; C7-C9-O10-C11 74°; C9-O10-C11-N12 -11°; hydrogen bond O8-H···N12 1.93 Å", "delta_e_kj_per_mol": 3.2}
{"conformer": "3", "shape": "C1-P2-C4-C5 -69°; C6-C7-O8-H32 42°; C7-C9-O10-C11 128°; C9-O10-C11-N12 9°", "delta_e_kj_per_mol": 9.7}
{"conformer": "4", "shape": "C1-P2-C4-C5 74°; C6-C7-O8-H32 40°; C7-C9-O10-C11 97°; C9-O10-C11-N12 -179°", "delta_e_kj_per_mol": 14.9}
{"conformer": "5", "shape": "C1-P2-C4-C5 -39°; C6-C7-O8-H32 -54°; C7-C9-O10-C11 133°; C9-O10-C11-N12 2°", "delta_e_kj_per_mol": 15.1}

CP(C)[C@H]1CC[C@H](O)[C@@H](Oc2nnns2)[C@H]2CO[C@H]21

{"conformer": "1", "shape": "C1-P2-C4-C5 62°; C6-C7-O8-H32 -175°; C7-C9-O10-C11 -152°; C9-O10-C11-N12 -1°", "delta_e_kj_per_mol": 0.0}
{"conformer": "2", "shape": "C1-P2-C4-C5 -85°; C6-C7-O8-H32 -175°; C7-C9-O10-C11 -152°; C9-O10-C11-N12 -1°", "delta_e_kj_per_mol": 1.4}
{"conformer": "3", "shape": "C1-P2-C4-C5 59°; C6-C7-O8-H32 -68°; C7-C9-O10-C11 -90°; C9-O10-C11-N12 2°; hydrogen bond O8-H···N12 2.26 Å", "delta_e_kj_per_mol": 1.5}
{"conformer": "4", "shape": "C1-P2-C4-C5 169°; C6-C7-O8-H32 -66°; C7-C9-O10-C11 -89°; C9-O10-C11-N12 1°; hydrogen bond O8-H···N12 2.28 Å", "delta_e_kj_per_mol": 5.4}

CP(C)[C@H]1CC[C@H](O)[C@@H](Oc2nnns2)[C@@H]2CO[C@H]21

{"conformer": "1", "shape": "C1-P2-C4-C5 58°; C6-C7-O8-H32 -137°; C7-C9-O10-C11 -89°; C9-O10-C11-N12 11°; hydrogen bond O8-H···N12 1.96 Å", "delta_e_kj_per_mol": 0.0}
{"conformer": "2", "shape": "C1-P2-C4-C5 159°; C6-C7-O8-H32 -56°; C7-C9-O10-C11 -139°; C9-O10-C11-N12 -3°", "delta_e_kj_per_mol": 5.8}
{"conformer": "3", "shape": "C1-P2-C4-C5 58°; C6-C7-O8-H32 -178°; C7-C9-O10-C11 72°; C9-O10-C11-N12 -4°", "delta_e_kj_per_mol": 8.5}
{"conformer": "4", "shape": "C1-P2-C4-C5 -85°; C6-C7-O8-H32 -99°; C7-C9-O10-C11 -92°; C9-O10-C11-N12 3°; hydrogen bond O8-H···N12 2.16 Å", "delta_e_kj_per_mol": 11.2}
{"conformer": "5", "shape": "C1-P2-C4-C5 42°; C6-C7-O8-H32 -101°; C7-C9-O10-C11 -92°; C9-O10-C11-N12 4°; hydrogen bond O8-H···N12 2.14 Å", "delta_e_kj_per_mol": 14.5}

C=C[C@H]1CC[C@H](C)C1

{"conformer": "1", "shape": "C1-C2-C3-C4 120°", "delta_e_kj_per_mol": 0.0}
{"conformer": "2", "shape": "C1-C2-C3-C4 -125°", "delta_e_kj_per_mol": 3.1}
{"conformer": "3", "shape": "C1-C2-C3-C4 0°", "delta_e_kj_per_mol": 3.2}
{"conformer": "4", "shape": "C1-C2-C3-C4 124°", "delta_e_kj_per_mol": 4.0}
{"conformer": "5", "shape": "C1-C2-C3-C4 -112°", "delta_e_kj_per_mol": 5.1}

C=C[C@H]1CC[C@@H](C)C1

{"conformer": "1", "shape": "C1-C2-C3-C4 121°", "delta_e_kj_per_mol": 0.0}
{"conformer": "2", "shape": "C1-C2-C3-C4 -123°", "delta_e_kj_per_mol": 2.9}
{"conformer": "3", "shape": "C1-C2-C3-C4 6°", "delta_e_kj_per_mol": 3.5}
{"conformer": "4", "shape": "C1-C2-C3-C4 -114°", "delta_e_kj_per_mol": 6.3}
{"conformer": "5", "shape": "C1-C2-C3-C4 0°", "delta_e_kj_per_mol": 6.8}

O=C(Nc1cccnn1)[C@H]1CCCC[C@]2(NO)SCO[C@]12F

{"conformer": "1", "shape": "O1-C2-N3-C4 0°; C2-N3-C4-C5 0°; O1-C2-C10-C11 82°; C14-C15-N16-O17 -53°; C15-N16-O17-H37 132°", "delta_e_kj_per_mol": 0.0}
{"conformer": "2", "shape": "O1-C2-N3-C4 -12°; C2-N3-C4-C5 15°; O1-C2-C10-C11 -20°; C14-C15-N16-O17 69°; C15-N16-O17-H37 -115°", "delta_e_kj_per_mol": 11.0}
{"conformer": "3", "shape": "O1-C2-N3-C4 -3°; C2-N3-C4-C5 5°; O1-C2-C10-C11 -4°; C14-C15-N16-O17 -65°; C15-N16-O17-H37 124°; hydrogen bond N3-H···O20 2.06 Å", "delta_e_kj_per_mol": 14.2}
{"conformer": "4", "shape": "O1-C2-N3-C4 1°; C2-N3-C4-C5 0°; O1-C2-C10-C11 -81°; C14-C15-N16-O17 -170°; C15-N16-O17-H37 110°; hydrogen bond N16-H···O1 2.24 Å", "delta_e_kj_per_mol": 18.8}
{"conformer": "5", "shape": "O1-C2-N3-C4 4°; C2-N3-C4-C5 -6°; O1-C2-C10-C11 115°; C14-C15-N16-O17 -65°; C15-N16-O17-H37 -54°", "delta_e_kj_per_mol": 24.1}